# Geometry, computed (gas phase, Å, at the energy minimum)

29
C8H16N2O2S
O 1.8225 -2.8370 0.2563
H -2.2520 0.8285 -1.1756
C -0.5314 -1.1655 -0.8216
H 1.5942 2.4873 -1.1068
C 1.1987 2.1349 -0.1502
H -1.5416 -1.4892 -1.0661
O 0.7120 -2.9155 2.4842
H 1.5457 -0.3564 1.5882
H -0.0777 0.4811 -2.1862
H -1.1437 -1.3424 1.2761
C 0.9319 0.6366 -0.2590
C -0.0687 2.9217 0.1727
C -0.2332 -1.2947 0.6837
H 0.1717 -1.7687 -1.3971
H 1.9712 2.3244 0.5974
H 0.0588 -4.5039 -0.2229
H -0.3945 2.7235 1.1950
C 0.6322 -0.0719 1.0683
C -1.1879 2.5256 -0.7756
S 0.6393 -2.7890 1.0617
H 0.0579 0.5686 1.7332
H -2.1081 3.0522 -0.5258
H 1.7956 0.1480 -0.7163
N -1.4264 1.0912 -0.6532
H -0.9080 2.8081 -1.8032
C -0.2888 0.3069 -1.1211
H -0.7139 -4.5361 1.2649
H 0.1267 3.9918 0.0942
N -0.3823 -3.9602 0.5046
SMILES: NS(=O)(=O)[C@H]1C[C@@H]2CCCN[C@@H]2C1

41
C12H19N5O4S
H -2.1482 -3.6487 -1.2464
O 0.7130 -1.8929 2.2718
H -1.3033 0.0248 0.9230
H 1.3471 1.3046 -0.7196
C 0.6531 -0.5016 0.3036
N -1.3541 -2.1170 0.0342
C -3.2751 2.5517 2.4211
H 1.3304 -0.9461 -2.7260
H -0.3621 4.0315 2.5896
H 0.1217 -1.3043 2.7466
N -1.2474 2.2323 1.9138
H -0.7095 -2.6754 -2.8545
H 0.6224 -2.3328 -0.7573
H 2.2569 -1.7732 0.9870
O 3.7725 0.4364 0.2058
H -2.0748 -1.5937 -3.1543
H 4.1442 1.6151 -1.9601
C -0.1160 -1.5680 -0.4737
N 3.5817 0.8289 -2.2523
C 1.5187 -1.0984 1.4138
N -2.4726 1.6584 1.8660
C 0.7110 -0.2082 -2.2149
H -4.3265 2.3368 2.5072
C -1.2690 3.4649 2.4872
H 2.0383 -0.3109 1.9584
H -2.9664 4.5879 3.3067
H 0.5686 0.6415 -2.8770
H -1.1932 -2.8737 0.6828
C -2.5728 3.7088 2.8309
O 3.3446 -1.4638 -1.3432
O 0.9879 2.1404 1.4519
H -1.2638 -0.0639 -1.4075
C 1.3971 0.2300 -0.8825
C -0.5711 -0.8497 -1.7226
H -3.1355 -2.1965 -1.1089
N -0.3520 0.3745 0.8892
C -0.0890 1.5845 1.4022
S 3.1482 -0.0971 -0.9609
H 4.0339 0.2688 -2.9603
C -1.3778 -1.9444 -2.3966
C -2.1111 -2.5613 -1.1742
SMILES: NS(=O)(=O)[C@H]1C[C@H]2CCN[C@@H]2[C@]1(CO)NC(=O)n1cccn1

41
C12H19N5O4S
C -1.2059 -1.4115 0.3915
C -0.0674 0.6684 -3.7377
O 2.8756 1.7475 2.1744
C -1.8637 -3.6002 1.3462
O -1.7942 2.3215 1.3001
O 0.6787 0.9462 3.0282
H -1.8908 -5.2564 2.7869
H -2.6242 2.7974 1.3381
C 0.8871 1.6429 0.5300
N -0.3808 -2.3377 2.4823
H 2.4783 2.6489 -0.5876
H -1.3784 -0.4338 -2.5366
C -0.6004 -3.4619 3.1473
C 1.8937 1.7351 -0.6443
H -0.6045 -0.1460 1.8442
C 0.9590 1.6324 -1.8301
C -1.5266 -4.2934 2.4803
C 1.3075 1.1910 -3.2394
H 0.0509 -0.2523 -4.3111
N -0.7216 -0.2504 0.8440
H -2.5228 -3.8135 0.5249
H 2.0391 0.3819 -3.2059
H -0.0832 -3.6372 4.0750
H 0.6345 -0.3985 -1.3094
H -0.5512 1.4004 -4.3839
S 1.6705 1.0006 1.9966
H 0.5928 2.6385 0.8673
C 0.0273 0.5153 -1.4131
H 2.5768 0.8841 -0.6214
H -2.4711 1.2818 -0.3787
C -1.6058 1.8418 -0.0211
H 3.0878 -0.6759 1.8002
N 2.1107 -0.5262 1.5953
C -0.4122 0.8986 0.0039
O -1.6381 -1.6704 -0.7132
H 1.7004 1.9813 -3.8750
H -1.4169 2.6602 -0.7191
N -0.9008 0.4553 -2.5210
H 0.3670 2.5504 -1.8974
N -1.1674 -2.4358 1.3834
H 1.4900 -1.2202 2.0061
SMILES: NS(=O)(=O)[C@H]1C[C@H]2CCN[C@@H]2[C@@]1(CO)NC(=O)n1cccn1

41
C12H19N5O4S
H -2.1078 -1.6463 2.5423
S 0.0273 -1.1456 2.8479
C 1.1566 -2.4261 0.6221
H 2.2412 -2.4722 0.7042
N -1.2537 -2.1521 2.7527
H -1.2892 -2.7570 3.5601
C 1.4228 -2.8362 -2.0566
O -0.3210 1.8394 -1.8040
C 0.5239 -0.8908 -1.1245
H -1.8680 -1.7635 -0.0727
H -0.3275 -2.7993 -0.8686
H -0.0059 -0.0330 -2.9026
O -2.4841 -0.2750 1.1264
H 1.5243 -0.4230 -1.0971
H -2.0782 -0.2271 -0.9089
C -0.2223 -0.3538 0.1083
C 0.6748 -2.3701 -0.8203
H -0.1648 6.5665 -0.1640
H 2.4833 -2.5956 -1.9698
C -0.2097 4.4779 -0.8315
O -0.3747 0.1933 3.1711
H 1.5096 -1.5283 -3.8117
C 0.7512 -1.9724 -3.1633
C 0.6536 -1.0745 1.1929
C -0.0333 4.8972 1.3274
H -0.0174 1.4092 1.3052
N -0.1435 3.3360 -0.0945
N -0.0362 3.5788 1.2333
H 0.0438 5.3580 2.2970
C -0.1947 2.0154 -0.6101
H 1.3313 -3.9013 -2.2564
C -0.1404 5.5159 0.0590
N -0.0841 1.0804 0.3481
N -0.0428 -0.9351 -2.4513
H 0.7440 -3.2693 1.1714
H 1.5134 -0.4161 1.3419
O 0.9992 -1.8162 3.6524
C -1.7158 -0.6916 0.0090
H -0.3008 4.4314 -1.9007
H 0.0891 -2.5702 -3.7880
H -2.2734 0.6420 1.3238
SMILES: NS(=O)(=O)[C@H]1C[C@@H]2CCN[C@H]2[C@]1(CO)NC(=O)n1cccn1

25
C7H13NO3S
C -1.9691 1.1092 1.0809
H 0.1004 3.6683 1.0654
H 0.4566 0.0476 1.1356
O 1.5080 -2.3895 0.8160
H -1.7124 0.6776 2.0560
H -3.0516 1.1724 0.9928
C 0.3064 -0.7720 -0.8152
H -1.0544 -1.7414 0.5849
H 2.0118 -3.2287 -2.2518
C -1.1221 -1.1495 -0.3269
N 1.2985 -3.1390 -1.5428
O -1.4935 2.4532 0.9893
H 1.1479 -3.9971 -1.0330
C -0.0803 2.5971 1.1100
O 2.8376 -1.2649 -0.9677
C -1.2906 0.3585 -0.0354
H -1.7885 -1.6216 -1.0426
H 1.7892 1.9584 0.2332
C 0.2231 0.4364 0.1378
H 0.5093 2.2709 -0.9534
H 0.2361 2.2346 2.0961
S 1.6337 -1.8925 -0.5194
C 0.7228 1.8521 0.0313
H -1.5530 0.8562 -0.9730
H 0.3342 -0.4965 -1.8683
SMILES: NS(=O)(=O)[C@H]1C[C@H]2COCC[C@@H]21

25
C7H13NO3S
O -0.3596 -2.2389 -1.8119
H 1.3764 -0.6810 1.0983
H 2.1097 -0.8198 -1.2381
H 0.6086 -0.9993 -3.0759
C 1.1072 -0.4453 -1.0440
N -0.5193 3.1207 1.3867
C 0.9576 1.0726 -0.7836
C -0.0583 0.7204 0.3204
C -1.1617 -2.2126 -0.6426
H -1.9552 -1.4638 -0.7678
H 1.8603 1.4972 -0.3495
H 0.1958 3.8132 1.5539
C -0.3247 -1.9170 0.5907
H -1.6309 -3.1906 -0.5684
C 0.1287 -0.9442 -2.1006
H -0.9656 -1.7776 1.4638
H -1.3945 3.3518 1.8343
H -0.7221 -0.2537 -2.1836
H 0.3145 -2.7800 0.7832
H 0.6032 1.6985 -1.5998
O 1.3621 1.7393 2.2349
S -0.0049 1.6202 1.8316
H -1.0935 0.7342 -0.0166
C 0.5548 -0.7000 0.3821
O -0.9889 1.0557 2.7026
SMILES: NS(=O)(=O)[C@H]1C[C@@H]2COCC[C@@H]21